## Bonds broken and formed (computed, isolated molecules, 298.15 K, bond dissociation enthalpies in kJ/mol, from a machine-learned potential, ±2 kJ/mol)

CCc1nccc(F)n1 + hydrogen bromide (Br) -> CCc1nccc(Br)n1 + hydrogen fluoride (F): ΔH 2 kJ/mol
  broken: C-F in CCc1nccc(F)n1 527, Br-H in hydrogen bromide (Br) 365
  formed: C-Br in CCc1nccc(Br)n1 320, F-H in hydrogen fluoride (F) 570